Bird cut from germanium, Ge26H36, heated, 1.5 ps at each temperature, calculated

| temperature (K) | bonds left from before heating | pieces | outcome |
| --- | --- | --- | --- |
| 300 | 100% | 1 | bends but holds |
| 700 | 100% | 1 | bends but holds |
| 1100 | 100% | 1 | bends but holds |
| 1600 | 100% | 1 | holds its shape |
| 2200 | 99% | 1 | holds its shape |


Octopus cut from germanium, Ge38H46, heated, 1.5 ps at each temperature

temperature (K),bonds left from before heating,pieces,outcome
300,100%,1,holds its shape
700,100%,1,holds its shape
1100,100%,1,holds its shape
1600,100%,1,holds its shape
2200,92%,2,loses a piece

Pieces at the end of 2200 K: Ge38H44 and H2


Six-legged bug cut from copper, Cu52

Root-mean-square spreads of the atoms along three axes (Å): as cut 4.7 × 3.6 × 1.9, relaxed 3.3 × 2.0 × 1.8

Energy released: 35.4 eV, error not measured

As cut (Å):
Cu -8.95 3.60 -5.39
Cu -7.16 -5.40 -1.82
Cu -7.14 -3.60 0.00
Cu -7.18 1.83 -1.78
Cu -7.19 3.62 -3.60
Cu -5.38 -5.37 -0.01
Cu -5.37 -3.57 1.79
Cu -5.39 1.79 0.02
Cu -5.36 3.58 -1.79
Cu -3.57 -3.58 0.03
Cu -3.62 0.02 0.02
Cu -1.81 -3.62 -1.77
Cu -1.80 -1.80 -3.60
Cu -1.82 -1.79 0.03
Cu -1.79 0.03 -1.79
Cu -1.80 0.00 1.79
Cu -1.82 1.77 0.03
Cu -0.01 -3.57 0.02
Cu 0.01 -1.79 -1.81
Cu 0.04 -1.81 1.78
Cu 0.01 -0.03 -3.59
Cu -0.03 -0.01 -0.01
Cu 0.01 1.79 -1.78
Cu -0.05 3.61 -0.01
Cu 0.03 5.36 -1.81
Cu -0.02 5.39 1.82
Cu 0.03 7.16 -3.58
Cu 0.02 7.19 0.01
Cu 0.01 9.02 -5.40
Cu 1.82 -3.58 -1.78
Cu 1.77 -1.82 -3.62
Cu 1.77 -1.84 -0.01
Cu 1.79 -0.01 -1.78
Cu 1.77 -0.01 1.80
Cu 1.81 1.79 -0.02
Cu 3.64 -3.58 0.00
Cu 3.58 -0.02 -0.02
Cu 5.43 -5.40 0.01
Cu 5.35 -3.62 1.79
Cu 5.38 -1.79 0.04
Cu 5.41 -0.02 -1.80
Cu 5.39 0.03 1.79
Cu 5.41 1.82 -0.02
Cu 7.19 -5.39 -5.37
Cu 7.19 -5.37 -1.80
Cu 7.16 -3.58 0.00
Cu 7.16 0.04 -0.01
Cu 7.17 1.80 -1.79
Cu 7.16 3.61 -3.58
Cu 7.17 3.60 -0.02
Cu 8.98 -5.39 -3.61
Cu 8.98 3.59 -5.37

Relaxed (Å):
Cu (-5.52, -0.76, -1.32); Cu (-3.74, -0.89, -3.31); Cu (-3.25, -1.01, -0.96); Cu (-4.25, 0.57, 0.61); Cu (-3.98, 1.18, -1.83); Cu (-4.19, -2.96, -1.75); Cu (-4.52, -2.05, 0.67); Cu (-2.24, 1.53, 2.00); Cu (-3.25, 2.90, 0.06); Cu (-2.26, -3.08, -0.03); Cu (-2.33, -0.93, 1.42); Cu (-1.82, -2.40, -2.53); Cu (-1.03, -0.63, -4.53); Cu (-0.93, -1.16, -0.63); Cu (-1.66, 0.16, -2.47); Cu (-0.05, 0.36, 1.25); Cu (-1.98, 0.95, -0.22); Cu (0.19, -3.29, -0.95); Cu (0.51, -1.51, -2.73); Cu (-0.15, -2.28, 1.40); Cu (1.36, 0.17, -4.28); Cu (0.34, 1.11, -1.23); Cu (1.89, 2.22, -2.96); Cu (-0.56, 2.83, 0.29); Cu (-2.85, 1.34, -4.11); Cu (-1.73, 4.66, -0.81); Cu (-2.05, 2.64, -2.09); Cu (0.12, 3.59, -2.02); Cu (-0.39, 1.78, -3.73); Cu (2.56, -2.69, -1.74); Cu (3.14, -1.57, -3.81); Cu (1.28, -1.20, -0.25); Cu (2.35, -0.04, -2.02); Cu (2.05, -1.08, 2.04); Cu (1.92, 2.98, -0.53); Cu (2.10, -3.23, 0.78); Cu (2.30, 0.88, 0.51); Cu (4.28, -3.62, -0.24); Cu (4.24, -2.41, 1.94); Cu (3.63, -1.19, 0.02); Cu (4.63, -0.62, -2.04); Cu (4.29, 0.13, 1.85); Cu (4.18, 2.38, 0.77); Cu (5.61, -0.89, -4.14); Cu (5.10, -2.84, -2.43); Cu (5.91, -1.84, -0.01); Cu (5.67, 0.61, -0.22); Cu (5.99, 1.24, -2.72); Cu (3.87, 1.80, -1.52); Cu (5.90, 2.92, -0.93); Cu (6.96, -0.94, -2.02); Cu (3.77, 0.84, -3.87)


Starfish cut from silver chloride, Ag20Cl20

Root-mean-square spreads of the atoms along three axes (Å): as cut 4.4 × 4.1 × 1.5, relaxed 3.0 × 2.6 × 2.2

Energy released: 23.3 eV, ±2%